Reaction thermochemistry (calculated, gas phase, 298.15 K, from a machine-learned potential, ±0.8 kcal/mol):

reaction	type	reaction enthalpy (kcal/mol)
NCC(=O)c1cc(F)cc([N+](=O)[O-])c1 + water, O -> NCC(=O)c1cccc(F)c1 + nitric acid, O[N+](=O)[O-]	reverse of the nitration of the aromatic ring with nitric acid	28.2
NCC(=O)c1cc(N)cc([N+](=O)[O-])c1 + water, O -> NCC(=O)c1cccc(N)c1 + nitric acid, O[N+](=O)[O-]	reverse of the nitration of the aromatic ring with nitric acid	30.2
NCC(=O)c1cc(S)ccc1Cl + hydrogen chloride, Cl -> NCC(=O)c1cccc(S)c1 + chlorine, ClCl	reverse of the chlorination of the aromatic ring	24.5